Computed enthalpies of homolysis (gas phase, 298.15 K, from a machine-learned potential, ±0.4 kcal/mol):

O=CC(O)C(O)Cl

bond: radicals formed; enthalpy of homolysis (kcal/mol)
- C-C: formyl radical ([CH]=O) + O[CH]C(O)Cl; 77.6
- C-O: O=C[CH]C(O)Cl + hydroxyl radical ([OH]); 87.4
- C-C: O=C[CH]O + O[CH]Cl; 67.8
- C-O: O=CC(O)[CH]Cl + hydroxyl radical ([OH]); 96.5
- C-Cl: O=CC(O)[CH]O + chlorine atom ([Cl]); 81.2
- C-H: O=[C]C(O)C(O)Cl + hydrogen atom ([H]); 91.4
- C-H: O=C[C](O)C(O)Cl + hydrogen atom ([H]); 80.8
- O-H: [O]C(C=O)C(O)Cl + hydrogen atom ([H]); 109.4
- C-H: O=CC(O)[C](O)Cl + hydrogen atom ([H]); 95.2
- O-H: [O]C(Cl)C(O)C=O + hydrogen atom ([H]); 106.1

C=CCC(Cl)=NO

- C-C: vinyl radical ([CH]=C) + [CH2]C(Cl)=NO; 88.7
- C-C: allyl radical ([CH2]C=C) + ON=[C]Cl; 85.8
- C-Cl: C=CC[C]=NO + chlorine atom ([Cl]); 90.6
- N-O: C=CCC(=[N])Cl + hydroxyl radical ([OH]); 62.9
- C-H: [CH]=CCC(Cl)=NO + hydrogen atom ([H]); 111.6
- C-H: C=[C]CC(Cl)=NO + hydrogen atom ([H]); 109.1
- C-H: C=C[CH]C(Cl)=NO + hydrogen atom ([H]); 78.2
- O-H: C=CCC(Cl)=N[O] + hydrogen atom ([H]); 87.1